# Conformers of C=CO[C@H](N)/C=C\c1ccc(OC)cc1, computed (gas phase, atoms numbered as in the SMILES, hydrogens last, ±0.004 eV)

conformer,shape,energy above the lowest (eV)
1,C1-C2-O3-C4 -4°; C2-O3-C4-N5 -75°; O3-C4-N5-H20 60°; O3-C4-C6-C7 -95°; C6-C7-C8-C9 -146°,0.000
2,C1-C2-O3-C4 -175°; C2-O3-C4-N5 -167°; O3-C4-N5-H20 50°; O3-C4-C6-C7 -137°; C6-C7-C8-C9 145°,0.015
3,C1-C2-O3-C4 161°; C2-O3-C4-N5 -73°; O3-C4-N5-H20 62°; O3-C4-C6-C7 -94°; C6-C7-C8-C9 -143°,0.052
4,C1-C2-O3-C4 158°; C2-O3-C4-N5 -72°; O3-C4-N5-H20 62°; O3-C4-C6-C7 -95°; C6-C7-C8-C9 -143°,0.056
5,C1-C2-O3-C4 -4°; C2-O3-C4-N5 -162°; O3-C4-N5-H20 54°; O3-C4-C6-C7 15°; C6-C7-C8-C9 45°,0.122